# Geometry, computed (gas phase, Å, at the energy minimum)

## COCC[C@@H]1CC[C@@H](OC(F)(F)F)[C@H]1O, C9H15F3O3

30
COCC[C@@H]1CC[C@@H](OC(F)(F)F)[C@H]1O C9H15F3O3
C 0.288 -0.859 1.434
O -1.410 -0.557 -2.512
O -0.462 1.256 2.182
C -1.652 -0.180 -3.846
C 1.295 0.414 -0.327
H 0.862 -2.314 -0.860
H 1.608 2.135 1.028
H -0.882 -2.312 -0.611
H -1.764 -1.058 -4.491
H -0.838 0.438 -4.237
F 0.530 2.949 3.235
H 2.121 -0.185 -0.715
H 1.062 1.165 -1.078
F -0.477 1.457 4.398
H -1.504 -0.804 2.120
H 0.624 -0.761 -2.771
H -0.828 0.100 -0.107
H -0.324 -2.236 -3.012
C 1.689 1.052 1.030
C 0.089 -0.490 -0.035
H 2.716 0.804 1.296
H -2.575 0.393 -3.861
C -0.236 -1.332 -2.396
H 1.172 0.324 3.055
O -0.807 -1.465 2.067
C -0.041 -1.700 -0.942
C -0.500 2.093 3.222
C 0.743 0.452 2.064
H 1.117 -1.568 1.516
F -1.620 2.792 3.155

Rotational constants (GHz): 1.058, 0.276, 0.266

## O=N[C@@H](CC(=O)O)c1ccco1, C7H7NO4

19
O=N[C@@H](CC(=O)O)c1ccco1 C7H7NO4
H -3.385 -2.713 0.140
O 3.070 0.798 -0.953
O -1.664 0.012 0.677
C 2.508 1.135 0.056
N -0.060 1.125 -1.629
C -1.434 -1.830 -0.564
C 1.176 0.613 0.520
H 0.635 1.398 1.042
H 0.966 -0.626 -1.239
C -2.750 -0.778 0.890
C 0.368 0.055 -0.632
H -3.479 -0.395 1.580
C -0.867 -0.649 -0.212
H 1.369 -0.184 1.239
O 3.037 2.004 0.935
H 3.895 2.264 0.577
O 0.304 2.230 -1.334
C -2.665 -1.915 0.161
H -1.024 -2.546 -1.254

Rotational constants (GHz): 2.178, 0.518, 0.503

## CNC(=O)[C@@H](N)C1CCC1, C7H14N2O

24
CNC(=O)[C@@H](N)C1CCC1 C7H14N2O
H 2.213 1.010 0.066
O 1.379 -1.772 0.353
H -0.769 0.943 0.727
C 0.244 -1.486 0.003
H 1.525 1.061 1.693
C 1.037 2.841 0.363
H 0.507 3.302 1.194
C -0.774 -3.291 1.290
H -1.606 0.575 -1.847
H 0.166 -3.809 1.123
H -1.736 -1.814 0.053
C 1.372 1.363 0.660
H -1.601 -3.970 1.106
H -0.803 -2.966 2.330
H -0.891 2.885 -0.836
N -1.342 -0.341 -1.508
H 0.542 2.273 -1.692
H 1.847 3.495 0.051
N -0.854 -2.174 0.377
H 0.802 -0.229 -1.590
C 0.051 2.352 -0.721
C -0.025 -0.269 -0.874
H -1.321 -0.956 -2.311
C 0.037 0.977 -0.010

Rotational constants (GHz): 2.466, 0.802, 0.684

## CS(=O)(=O)[C@@H]1CCC=C1O, C6H10O3S

20
CS(=O)(=O)[C@@H]1CCC=C1O C6H10O3S
H 0.121 -1.137 1.809
C 0.543 -1.022 -1.652
H -0.256 2.005 -0.550
C 1.302 0.566 -0.091
O -0.372 1.591 2.157
C 1.672 -0.492 -0.816
H 2.658 -0.929 -0.781
C -0.585 0.021 -1.472
S -1.079 0.795 1.181
H -1.557 -0.428 -1.275
C -0.136 0.941 -0.327
H -0.693 0.619 -2.373
H 0.815 -1.124 -2.702
O -2.458 1.068 0.910
H -1.488 -0.990 2.580
O 2.077 1.267 0.766
H 0.237 -2.015 -1.312
C -0.927 -0.900 1.652
H 1.495 1.692 1.412
H -1.369 -1.528 0.883

Rotational constants (GHz): 1.812, 1.087, 0.857